Calculated geometry (gas phase, Å, at the energy minimum):

23
C8H12O3
C -1.267 -0.048 -0.262
C 1.814 -2.636 1.583
H -3.377 2.626 -0.045
C 3.403 -1.460 0.075
C -2.368 3.038 0.002
O -2.429 -0.129 0.058
C -0.208 -0.889 0.320
H -1.803 2.505 0.767
H 1.368 -0.089 -0.793
H 1.361 -2.152 2.449
C 1.083 -0.811 -0.038
O -0.797 0.819 -1.187
H -1.406 1.787 -2.839
H 4.225 -2.043 0.464
H 2.708 -3.161 1.911
H 3.623 -0.731 -0.693
H -0.560 -1.587 1.066
C -1.748 1.690 -1.815
O -1.729 2.952 -1.263
H 1.099 -3.371 1.211
C 2.150 -1.631 0.523
H -2.410 4.093 0.254
H -2.733 1.228 -1.750

Structure: C=C(C)/C=C/C(=O)OCOC

29
C13H14O2
H 0.876 1.279 -1.707
H -3.047 0.646 -4.081
C 0.556 1.142 2.178
C -2.070 0.805 -4.518
C -1.146 0.961 -2.295
C 1.936 -2.212 3.266
O -1.523 0.920 0.534
C -0.150 1.120 -1.411
H 2.900 -2.674 3.425
H -2.145 0.802 -1.904
H 0.826 -3.970 3.803
H 1.392 1.718 2.564
C 0.376 1.204 -4.320
C -0.990 0.983 -3.743
H 1.067 0.427 -3.991
O 0.702 1.225 0.744
H -1.376 -2.903 3.446
C 0.622 -0.280 2.649
C -0.469 -2.339 3.280
H -0.382 1.611 2.464
H -1.502 -0.546 2.690
C -0.433 1.072 0.035
H 2.766 -0.319 2.690
C 1.860 -0.888 2.854
H 0.785 2.161 -3.994
C 0.769 -2.940 3.480
H 0.342 1.197 -5.406
H -1.997 0.813 -5.596
C -0.543 -1.015 2.864

Structure: C=C(C)/C=C/C(=O)OCc1ccccc1

20
C8H9NO2
O -0.097 0.129 0.024
C -1.157 -2.743 1.537
C 0.138 3.432 -1.269
H 1.626 -2.725 -0.041
H 1.443 -3.070 1.684
C 0.717 4.696 -0.945
H -0.861 -3.471 2.279
H -0.359 -1.461 -1.262
C 0.288 2.361 -0.484
H -1.776 -1.042 -0.292
C 1.222 -2.349 0.901
O -1.008 0.921 -1.877
C -0.253 -2.116 0.784
H -0.440 3.358 -2.180
N 1.179 5.729 -0.696
C -0.695 -1.155 -0.271
C -0.350 1.081 -0.880
H -2.214 -2.545 1.425
H 1.742 -1.419 1.126
H 0.854 2.390 0.435

Structure: C=C(C)COC(=O)/C=C/C#N

20
C8H9NO2
H 1.811 3.779 -0.608
O 2.115 -0.458 -1.912
H -1.665 -2.489 2.335
H -0.157 -1.558 -1.347
H 2.855 1.981 -1.781
C 1.404 2.782 -0.511
H 0.037 -2.940 1.770
H -2.553 -0.733 -0.570
C -2.148 -0.581 0.432
H -1.884 0.472 0.523
C 1.991 1.773 -1.167
N -0.692 2.724 1.001
C -0.947 -1.449 0.650
C 0.245 2.691 0.322
H -2.926 -0.807 1.158
O 0.600 0.068 -0.333
H 1.016 -1.947 -0.081
C -0.852 -2.339 1.639
C 1.584 0.346 -1.185
C 0.168 -1.314 -0.335

Structure: C=C(C)COC(=O)/C=C\C#N